# Enthalpies of isomers, computed (isolated molecules, 298.15 K)

## C11H15F3N4O2 (±1.3 kJ/mol)

isomer: enthalpy above the lowest of these (kJ/mol)
O=C(Cc1nnc[nH]1)[C@@H]1C[C@@H](O)NCC[C@@H]1C(F)(F)F: 13
O=C(Cc1nnc[nH]1)[C@@H]1C[C@H](O)NCC[C@@H]1C(F)(F)F: 7
O=C(Cc1nnc[nH]1)[C@@H]1C[C@H](O)NCC[C@H]1C(F)(F)F: 2
O=C(Cc1nnc[nH]1)[C@@H]1C[C@@H](O)NCC[C@H]1C(F)(F)F: 0

## C3H7BO2S (±0.7 kJ/mol)

CS/C=C/B(O)O: 1
CS/C=C\B(O)O: 0

## C13H16OS (±1 kJ/mol)

C[S@@](=O)/C=C\c1cccc(C2CCC2)c1: 15
C[S@@](=O)/C=C/c1cccc(C2CCC2)c1: 0

## C12H15F (±2 kJ/mol)

FC[C@@H]1CC[C@H]1Cc1ccccc1: 69
FC[C@@H]1CC[C@H](c2ccccc2)C1: 0

## C8H15N3O3 (±1 kJ/mol)

C[C@@H]1CC[C@@H](N/C=N/O)[C@H]([N+](=O)[O-])C1: 10
C[C@@H]1CC[C@@H](N/C=N/O)[C@@H]([N+](=O)[O-])C1: 9
C[C@@H]1CC[C@@H](N/C=N\O)[C@@H]([N+](=O)[O-])C1: 6
C[C@@H]1CC[C@@H](N/C=N\O)[C@H]([N+](=O)[O-])C1: 0

## C17H29F2N3OSi (±1.4 kJ/mol)

C=C[C@@]1(NC(C)=O)[C@H]2C[C@H]3C[C@@H](F)[C@@H]3[C@@H]2CN([Si](C)(C)C)[C@@]1(N)F: 125
C=C[C@@]1(NC(C)=O)[C@@H]2C[C@@H]3C[C@H](F)[C@H]3[C@H]2CN([Si](C)(C)C)[C@@]1(N)F: 114
C=C[C@@]1(NC(C)=O)[C@H]2C[C@H]3C[C@@H](F)[C@H]3[C@H]2CN([Si](C)(C)C)[C@@]1(N)F: 2
C=C[C@@]1(NC(C)=O)[C@H]2C[C@H]3C[C@@H](F)[C@H]3[C@@H]2CN([Si](C)(C)C)[C@]1(N)F: 0